**Computed heats of reaction (isolated molecules, 298.15 K, ±0.03 eV)**

| reaction | type | ΔH (eV) | Gibbs energy of reaction (eV) | log10 K |
| --- | --- | --- | --- | --- |
| Fc1coc(Br)n1 + chlorine (ClCl) ⇌ Fc1nc(Br)oc1Cl + hydrogen chloride (Cl) | chlorination of the aromatic ring | -1.013 | -0.997 | 16.9 |
| Fc1coc(Br)n1 + nitric acid (O[N+](=O)[O-]) ⇌ O=[N+]([O-])c1oc(Br)nc1F + water (O) | nitration of the aromatic ring with nitric acid | -0.825 | -0.775 | 13.1 |
| Fc1coc(Br)n1 + hydrogen chloride (Cl) ⇌ Fc1coc(Cl)n1 + hydrogen bromide (Br) | exchange of bromine for chlorine | 0.018 | 0.019 | -0.3 |
| Fc1coc(C2CC2)n1 + chlorine (ClCl) ⇌ Fc1coc(C2CC2Cl)n1 + hydrogen chloride (Cl) | chlorination of a saturated carbon | -1.180 | -1.158 | 19.6 |
| Fc1coc(C2CC2)n1 + chlorine (ClCl) ⇌ Fc1nc(C2CC2)oc1Cl + hydrogen chloride (Cl) | chlorination of the aromatic ring | -1.038 | -1.017 | 17.2 |
| Fc1coc(C2CC2)n1 + hydrogen ([H][H]) ⇌ CCCc1nc(F)co1 | opening of the three-membered ring with hydrogen | -1.533 | -1.197 | 20.2 |
| Fc1coc(C2CC2)n1 + nitric acid (O[N+](=O)[O-]) ⇌ O=[N+]([O-])c1oc(C2CC2)nc1F + water (O) | nitration of the aromatic ring with nitric acid | -0.939 | -0.881 | 14.9 |
| Fc1coc(Cl)n1 + chlorine (ClCl) ⇌ Fc1nc(Cl)oc1Cl + hydrogen chloride (Cl) | chlorination of the aromatic ring | -1.009 | -0.994 | 16.8 |
| Fc1coc(Cl)n1 + nitric acid (O[N+](=O)[O-]) ⇌ O=[N+]([O-])c1oc(Cl)nc1F + water (O) | nitration of the aromatic ring with nitric acid | -0.821 | -0.771 | 13.0 |
| Fc1coc(S)n1 + chlorine (ClCl) ⇌ Fc1nc(S)oc1Cl + hydrogen chloride (Cl) | chlorination of the aromatic ring | -1.018 | -1.004 | 17.0 |
| Fc1coc(S)n1 + nitric acid (O[N+](=O)[O-]) ⇌ O=[N+]([O-])c1oc(S)nc1F + water (O) | nitration of the aromatic ring with nitric acid | -0.881 | -0.826 | 14.0 |
| Fc1cocn1 + nitric acid (O[N+](=O)[O-]) ⇌ O=[N+]([O-])c1ocnc1F + water (O) | nitration of the aromatic ring with nitric acid | -0.854 | -0.804 | 13.6 |
| Fc1cocn1 + chlorine (ClCl) ⇌ Fc1coc(Cl)n1 + hydrogen chloride (Cl) | chlorination of the aromatic ring | -1.091 | -1.071 | 18.1 |
| Fc1cocn1 + nitric acid (O[N+](=O)[O-]) ⇌ O=[N+]([O-])c1nc(F)co1 + water (O) | nitration of the aromatic ring with nitric acid | -0.774 | -0.726 | 12.3 |
| Fc1cocn1 + chlorine (ClCl) ⇌ Fc1ncoc1Cl + hydrogen chloride (Cl) | chlorination of the aromatic ring | -1.025 | -1.009 | 17.1 |
| Fc1nc(C2CC2)co1 + hydrogen ([H][H]) ⇌ CC(C)c1coc(F)n1 | opening of the three-membered ring with hydrogen | -1.716 | -1.372 | 23.2 |
| Fc1nc(C2CC2)co1 + hydrogen ([H][H]) ⇌ CCCc1coc(F)n1 | opening of the three-membered ring with hydrogen | -1.660 | -1.322 | 22.3 |
| Fc1nc(C2CC2)co1 + chlorine (ClCl) ⇌ Fc1nc(C2(Cl)CC2)co1 + hydrogen chloride (Cl) | chlorination of a saturated carbon | -1.357 | -1.318 | 22.3 |
| Fc1nc(C2CC2)co1 + chlorine (ClCl) ⇌ Fc1nc(C2CC2)c(Cl)o1 + hydrogen chloride (Cl) | chlorination of the aromatic ring | -1.213 | -1.192 | 20.2 |
| Fc1nc(Cc2ccccc2)co1 + chlorine (ClCl) ⇌ Fc1nc(Cc2ccccc2)c(Cl)o1 + hydrogen chloride (Cl) | chlorination of the aromatic ring | -1.055 | -1.024 | 17.3 |
| Fc1nc(Cc2ccccc2)co1 + nitric acid (O[N+](=O)[O-]) ⇌ O=[N+]([O-])c1ccc(Cc2coc(F)n2)cc1 + water (O) | nitration of the aromatic ring with nitric acid | -1.291 | -1.221 | 20.6 |
| Fc1nc(Cc2ccccc2)co1 + nitric acid (O[N+](=O)[O-]) ⇌ O=[N+]([O-])c1ccccc1Cc1coc(F)n1 + water (O) | nitration of the aromatic ring with nitric acid | -1.222 | -1.132 | 19.1 |
| Fc1nc(Cc2ccccc2)co1 + methane (C) ⇌ toluene (Cc1ccccc1) + Cc1coc(F)n1 | exchange of groups with methane | 0.115 | -0.014 | 0.2 |